Isomers (computed, isolated molecules, 298.15 K, ±0.3 kcal/mol)

**C6H10O3S**

| isomer | relative enthalpy (kcal/mol) |
| --- | --- |
| CS(=O)(=O)C/C=C/[C@@H]1CO1 | 0.0 |
| CS(=O)(=O)C/C=C\[C@@H]1CO1 | 0.2 |

**C10H17N3O3**

| isomer | relative enthalpy (kcal/mol) |
| --- | --- |
| N[C@@H](/C=N/O)[C@@H]1CC[C@@H]([N+](=O)[O-])[C@@H]2CC[C@H]21 | 3.3 |
| N[C@@H](/C=N/O)[C@@H]1CC[C@H]([N+](=O)[O-])[C@@H]2CC[C@@H]12 | 4.4 |
| N[C@@H](/C=N/O)[C@@H]1CC[C@H]([N+](=O)[O-])[C@@H]2CC[C@H]12 | 2.6 |
| N[C@@H](/C=N/O)[C@@H]1CC[C@@H]([N+](=O)[O-])[C@@H]2CC[C@@H]21 | 0.0 |

**C14H22BrN3**

| isomer | relative enthalpy (kcal/mol) |
| --- | --- |
| CC(C)(C)[C@@]1(Br)CCC[C@H]1CNc1cncnc1 | 4.6 |
| CC(C)(C)[C@@]1(Br)CCC[C@@H]1CNc1cncnc1 | 0.0 |

**C17H16O**

| isomer | relative enthalpy (kcal/mol) |
| --- | --- |
| O=C(/C=C\Cc1ccccc1)Cc1ccccc1 | 1.8 |
| O=C(/C=C/Cc1ccccc1)Cc1ccccc1 | 0.0 |